Computed conformers (isolated molecules, atoms numbered as in the SMILES, hydrogens last, machine-learned potential, ±0.4 kJ/mol)

CO[C@@H]1OCC[C@@]1(OCP(C)C)N(C)C

conformer	shape	energy above the lowest (kJ/mol)
1	C1-O2-C3-O4 -69°; C6-C7-O8-C9 175°; C7-O8-C9-P10 76°; O8-C9-P10-C11 172°; C6-C7-N13-C14 66°	0.0
2	C1-O2-C3-O4 -65°; C6-C7-O8-C9 -176°; C7-O8-C9-P10 176°; O8-C9-P10-C11 173°; C6-C7-N13-C14 62°	1.8
3	C1-O2-C3-O4 -66°; C6-C7-O8-C9 -22°; C7-O8-C9-P10 -173°; O8-C9-P10-C11 54°; C6-C7-N13-C14 -73°	2.7
4	C1-O2-C3-O4 -67°; C6-C7-O8-C9 72°; C7-O8-C9-P10 -170°; O8-C9-P10-C11 -50°; C6-C7-N13-C14 -179°	5.4
5	C1-O2-C3-O4 55°; C6-C7-O8-C9 -177°; C7-O8-C9-P10 170°; O8-C9-P10-C11 174°; C6-C7-N13-C14 61°	9.6

CO[C@@H]1OCC[C@@H]1C(=O)CC1(C(C)C)CCCC1

conformer	shape	energy above the lowest (kJ/mol)
1	C1-O2-C3-O4 -67°; C6-C7-C8-O9 -4°; C7-C8-C10-C11 162°; C8-C10-C11-C12 -168°; C10-C11-C12-C13 -175°	0.0
2	C1-O2-C3-O4 -65°; C6-C7-C8-O9 3°; C7-C8-C10-C11 161°; C8-C10-C11-C12 -169°; C10-C11-C12-C13 -51°	1.3
3	C1-O2-C3-O4 -67°; C6-C7-C8-O9 160°; C7-C8-C10-C11 -172°; C8-C10-C11-C12 63°; C10-C11-C12-C13 -170°	3.6
4	C1-O2-C3-O4 -66°; C6-C7-C8-O9 161°; C7-C8-C10-C11 -175°; C8-C10-C11-C12 -60°; C10-C11-C12-C13 -169°	3.7
5	C1-O2-C3-O4 -64°; C6-C7-C8-O9 3°; C7-C8-C10-C11 -123°; C8-C10-C11-C12 67°; C10-C11-C12-C13 -76°	5.1

CO[C@@H]1OCC[C@@H]1[C@@H](F)CO

conformer	shape	energy above the lowest (kJ/mol)
1	C1-O2-C3-O4 -64°; C6-C7-C8-F9 65°; C7-C8-C10-O11 -54°; C8-C10-O11-H24 -61°	0.0
2	C1-O2-C3-O4 -64°; C6-C7-C8-F9 63°; C7-C8-C10-O11 -177°; C8-C10-O11-H24 54°	1.7
3	C1-O2-C3-O4 -62°; C6-C7-C8-F9 61°; C7-C8-C10-O11 62°; C8-C10-O11-H24 29°; hydrogen bond O11-H···O2 2.13 Å	5.7
4	C1-O2-C3-O4 -65°; C6-C7-C8-F9 157°; C7-C8-C10-O11 56°; C8-C10-O11-H24 -78°; hydrogen bond O11-H···O2 1.95 Å	10.2
5	C1-O2-C3-O4 -65°; C6-C7-C8-F9 175°; C7-C8-C10-O11 171°; C8-C10-O11-H24 61°	12.6

CO[C@@H]1OCC[C@H]1[C@@H](F)CO

conformer	shape	energy above the lowest (kJ/mol)
1	C1-O2-C3-O4 -66°; C6-C7-C8-F9 53°; C7-C8-C10-O11 52°; C8-C10-O11-H24 -75°; hydrogen bond O11-H···O2 2.08 Å	0.0
2	C1-O2-C3-O4 -66°; C6-C7-C8-F9 -67°; C7-C8-C10-O11 73°; C8-C10-O11-H24 -74°; hydrogen bond O11-H···O4 1.93 Å	0.6
3	C1-O2-C3-O4 -66°; C6-C7-C8-F9 173°; C7-C8-C10-O11 179°; C8-C10-O11-H24 57°	2.2
4	C1-O2-C3-O4 -66°; C6-C7-C8-F9 175°; C7-C8-C10-O11 -57°; C8-C10-O11-H24 -59°	2.5
5	C1-O2-C3-O4 -66°; C6-C7-C8-F9 62°; C7-C8-C10-O11 179°; C8-C10-O11-H24 57°	3.9